# Geometry (calculated, gas phase, Å, at the energy minimum)

30
C13H14N2O
C 1.820 -1.543 -2.398
H 4.220 2.829 1.371
C 2.672 1.663 0.517
C -2.999 0.056 1.639
C -0.503 -1.263 -0.808
H 1.036 -1.559 -3.155
H -4.670 -2.674 0.538
H 1.800 -2.499 -1.863
H 0.953 2.710 0.368
C -1.821 -0.063 0.863
H -2.642 -2.910 -0.831
H -4.903 -0.772 2.118
N 1.336 1.785 0.288
H 2.776 3.790 0.976
H 2.489 -0.165 -1.010
C -4.007 -0.867 1.522
C -1.685 -1.143 -0.042
H -0.839 1.689 1.654
C -2.743 -2.082 -0.142
C -3.874 -1.948 0.622
H 3.853 3.224 -0.307
H -3.091 0.887 2.326
C 0.379 0.737 0.204
C -0.756 0.859 0.962
C 0.529 -0.349 -0.718
O 3.247 0.587 0.568
H 2.777 -1.448 -2.903
N 1.651 -0.401 -1.526
C 3.415 2.969 0.657
H -0.423 -2.097 -1.490
SMILES: CNc1cc2ccccc2cc1NC(C)=O

25
C10H11F2NO
C 0.856 -1.326 -1.364
N 4.405 -0.515 -1.982
C 1.385 0.724 -0.258
H 2.461 -2.272 -2.428
H 0.143 -2.097 -1.628
O -3.596 -0.415 0.537
C -0.957 -0.206 -0.126
H -1.592 -1.013 -0.470
H -2.579 -0.232 3.020
H 4.721 -1.443 -2.206
C 2.165 -1.431 -1.815
C -3.046 0.653 2.592
C -2.941 0.709 1.079
C 3.102 -0.453 -1.487
H -0.932 1.564 1.035
H -4.519 -0.370 0.801
H 5.084 -0.020 -1.427
C 2.691 0.631 -0.703
F -4.365 0.652 2.944
H -3.432 1.641 0.769
H 1.104 1.576 0.347
C -1.508 0.729 0.656
C 0.435 -0.253 -0.576
H 3.405 1.404 -0.448
F -2.490 1.762 3.140
SMILES: Nc1ccc(/C=C/[C@@H](O)C(F)F)cc1

24
C13H10O
H 0.738 -0.322 1.764
O -1.462 2.542 2.895
C -0.848 2.113 0.003
C 0.276 0.193 0.931
C -0.920 1.506 -1.220
C -0.387 0.206 -1.419
H 1.075 -3.357 -1.903
C -0.178 2.146 2.432
C 0.747 -1.771 -0.524
C 1.357 -2.470 0.563
H 0.392 3.070 2.352
C 0.218 -0.460 -0.325
H 2.314 -3.578 2.298
C 1.866 -3.057 1.488
H 0.019 -2.178 -3.813
H 0.324 1.503 3.159
H -0.916 0.084 -3.506
H -2.014 1.757 2.929
C 0.068 -1.694 -2.848
C -0.238 1.454 1.099
C -0.451 -0.435 -2.679
H -1.263 3.101 0.152
H -1.383 2.011 -2.058
C 0.669 -2.365 -1.768
SMILES: C#Cc1cccc2ccc(CO)cc12

25
C8H13NO3
H 3.590 -0.167 -0.368
H -2.172 -1.636 -2.523
H 0.873 -0.571 -0.903
H -1.022 -1.342 0.524
C -2.115 0.504 -0.805
H -0.673 1.035 -2.393
O 1.374 1.686 0.897
H -0.939 -0.984 -3.735
N -1.289 0.702 0.385
C 0.930 -0.545 0.187
O -1.303 0.231 2.942
H 1.389 -1.480 0.508
C 3.307 0.339 0.555
C -0.469 -0.436 0.787
H -2.792 -0.331 -0.616
O 0.488 -1.097 2.896
C -1.360 0.254 -2.079
H 3.861 1.265 0.669
H -0.698 1.520 0.305
C -1.493 -0.846 -2.818
H -2.730 1.399 -0.915
H 3.542 -0.335 1.380
C -0.358 -0.467 2.319
H -1.775 0.694 2.218
C 1.831 0.606 0.580
SMILES: C=CCN[C@@H](CC(C)=O)C(=O)O

27
C8H13N3O3
O 2.916 -2.283 2.924
C -0.775 0.719 -0.814
N 0.707 -1.939 2.256
C -1.897 1.710 1.116
C 0.998 -0.247 0.818
H 1.218 -0.553 -2.420
H 0.075 -1.319 -3.514
H -2.039 2.653 0.588
H -0.884 -1.032 1.292
H -0.785 -1.403 -1.166
C -0.849 -0.488 -1.755
O -0.948 1.901 -1.556
H -2.732 1.545 1.792
C 0.616 0.777 -0.155
H 2.448 -2.950 3.436
C 0.216 -0.476 -2.841
H -2.676 0.425 -0.260
H 0.160 0.440 -3.423
H -1.842 -0.456 -2.209
O 1.396 1.647 -0.494
N 0.119 -1.099 1.396
H 3.190 -0.102 1.069
C 2.253 -0.562 1.317
H -0.991 1.782 1.718
H -0.102 2.370 -1.520
C 1.998 -1.622 2.196
N -1.790 0.564 0.211
SMILES: CC[C@@](O)(NC)C(=O)c1cc(O)n[nH]1